**Conformers of CN(C)c1cc(C(=O)O)cc(CO)n1 (computed, gas phase, atoms numbered as in the SMILES, hydrogens last, machine-learned potential, ±0.4 kJ/mol)**

conformer	shape	energy above the lowest (kJ/mol)
1	C1-N2-C4-C5 168°; C5-C6-C7-O8 1°; C6-C7-O9-H22 180°; C10-C11-C12-O13 -173°; C11-C12-O13-H26 -7°; hydrogen bond O13-H···N14 1.97 Å	0.00
2	C1-N2-C4-C5 168°; C5-C6-C7-O8 180°; C6-C7-O9-H22 -180°; C10-C11-C12-O13 -177°; C11-C12-O13-H26 -2°; hydrogen bond O13-H···N14 1.97 Å	0.99